## Enthalpies of homolysis (computed, isolated molecules, 298.15 K, machine-learned potential, ±0.5 kcal/mol)

### C=CC1CCCC1SC

bond	radicals formed	enthalpy of homolysis (kcal/mol)
C-C	[CH]=C (vinyl radical) + CSC1[CH]CCC1	96.9
C-S	C=CC1[CH]CCC1 + C[S]	69.9
C-S	C=CC1CCCC1[S] + [CH3] (methyl radical)	73.3
C-H	[CH]=CC1CCCC1SC + [H] (hydrogen atom)	110.8
C-H	C=[C]C1CCCC1SC + [H] (hydrogen atom)	107.6
C-H	C=C[C]1CCCC1SC + [H] (hydrogen atom)	80.1
C-H	C=CC1[CH]CCC1SC + [H] (hydrogen atom)	96.7
C-H	C=CC1C[CH]CC1SC + [H] (hydrogen atom)	97.1
C-H	C=CC1CC[CH]C1SC + [H] (hydrogen atom)	96.3
C-H	C=CC1CCC[C]1SC + [H] (hydrogen atom)	90.2
C-H	[CH2]SC1CCCC1C=C + [H] (hydrogen atom)	93.5

### CC(=O)C1CCCC1N

bond	radicals formed	enthalpy of homolysis (kcal/mol)
C-C	[CH3] (methyl radical) + NC1CCCC1[C]=O	84.8
C-C	C[C]=O (acetyl radical) + NC1[CH]CCC1	81.7
C-N	CC(=O)C1[CH]CCC1 + [NH2] (amino radical)	84.8
C-H	[CH2]C(=O)C1CCCC1N + [H] (hydrogen atom)	96.8
C-H	CC(=O)[C]1CCCC1N + [H] (hydrogen atom)	87.6
C-H	CC(=O)C1[CH]CCC1N + [H] (hydrogen atom)	97.2
C-H	CC(=O)C1C[CH]CC1N + [H] (hydrogen atom)	96.9
C-H	CC(=O)C1CC[CH]C1N + [H] (hydrogen atom)	97.7
C-H	CC(=O)C1CCC[C]1N + [H] (hydrogen atom)	90.6
N-H	CC(=O)C1CCCC1[NH] + [H] (hydrogen atom)	100.1

### CC(=O)C1CCCC1O

bond	radicals formed	enthalpy of homolysis (kcal/mol)
C-C	[CH3] (methyl radical) + O=[C]C1CCCC1O	85.6
C-C	C[C]=O (acetyl radical) + OC1[CH]CCC1	82.7
C-O	CC(=O)C1[CH]CCC1 + [OH] (hydroxyl radical)	95.3
C-H	[CH2]C(=O)C1CCCC1O + [H] (hydrogen atom)	96.3
C-H	CC(=O)[C]1CCCC1O + [H] (hydrogen atom)	87.7
C-H	CC(=O)C1[CH]CCC1O + [H] (hydrogen atom)	97.4
C-H	CC(=O)C1C[CH]CC1O + [H] (hydrogen atom)	97.2
C-H	CC(=O)C1CC[CH]C1O + [H] (hydrogen atom)	98.6
C-H	CC(=O)C1CCC[C]1O + [H] (hydrogen atom)	93.1
O-H	CC(=O)C1CCCC1[O] + [H] (hydrogen atom)	106.2

### CC(=O)C1CCCC1S

bond	radicals formed	enthalpy of homolysis (kcal/mol)
C-C	[CH3] (methyl radical) + O=[C]C1CCCC1S	85.3
C-C	C[C]=O (acetyl radical) + SC1[CH]CCC1	80.5
C-S	CC(=O)C1[CH]CCC1 + [SH] (sulfanyl radical)	72.8
C-H	[CH2]C(=O)C1CCCC1S + [H] (hydrogen atom)	96.4
C-H	CC(=O)[C]1CCCC1S + [H] (hydrogen atom)	85.7
C-H	CC(=O)C1[CH]CCC1S + [H] (hydrogen atom)	96.8
C-H	CC(=O)C1C[CH]CC1S + [H] (hydrogen atom)	97.7
C-H	CC(=O)C1CC[CH]C1S + [H] (hydrogen atom)	96.9
C-H	CC(=O)C1CCC[C]1S + [H] (hydrogen atom)	90.8
S-H	CC(=O)C1CCCC1[S] + [H] (hydrogen atom)	87.6

### CC(C)C1CCCC1F

bond	radicals formed	enthalpy of homolysis (kcal/mol)
C-C	[CH3] (methyl radical) + C[CH]C1CCCC1F	88.1
C-C	C[CH]C (isopropyl radical) + FC1[CH]CCC1	84.9
C-F	CC(C)C1[CH]CCC1 + [F] (fluorine atom)	112.7
C-H	[CH2]C(C)C1CCCC1F + [H] (hydrogen atom)	101.8
C-H	C[C](C)C1CCCC1F + [H] (hydrogen atom)	97.2
C-H	CC(C)[C]1CCCC1F + [H] (hydrogen atom)	95.6
C-H	CC(C)C1[CH]CCC1F + [H] (hydrogen atom)	97.0
C-H	CC(C)C1C[CH]CC1F + [H] (hydrogen atom)	96.5
C-H	CC(C)C1CC[CH]C1F + [H] (hydrogen atom)	97.8
C-H	CC(C)C1CCC[C]1F + [H] (hydrogen atom)	98.4

### CC1CCCC1Br

bond	radicals formed	enthalpy of homolysis (kcal/mol)
C-C	[CH3] (methyl radical) + BrC1[CH]CCC1	83.6
C-Br	CC1[CH]CCC1 + [Br] (bromine atom)	69.7
C-H	[CH2]C1CCCC1Br + [H] (hydrogen atom)	101.8
C-H	C[C]1CCCC1Br + [H] (hydrogen atom)	90.2
C-H	CC1[CH]CCC1Br + [H] (hydrogen atom)	97.4
C-H	CC1C[CH]CC1Br + [H] (hydrogen atom)	97.0
C-H	CC1CC[CH]C1Br + [H] (hydrogen atom)	95.7
C-H	CC1CCC[C]1Br + [H] (hydrogen atom)	95.7

### CC1CCCC1C#N

bond	radicals formed	enthalpy of homolysis (kcal/mol)
C-C	[CH3] (methyl radical) + N#CC1[CH]CCC1	88.2
C-C	CC1[CH]CCC1 + [C]#N	118.8
C-H	[CH2]C1CCCC1C#N + [H] (hydrogen atom)	102.0
C-H	C[C]1CCCC1C#N + [H] (hydrogen atom)	95.9
C-H	CC1[CH]CCC1C#N + [H] (hydrogen atom)	97.0
C-H	CC1C[CH]CC1C#N + [H] (hydrogen atom)	97.1
C-H	CC1CC[CH]C1C#N + [H] (hydrogen atom)	98.2
C-H	CC1CCC[C]1C#N + [H] (hydrogen atom)	88.3

### CC1CCCC1C(N)=O

bond	radicals formed	enthalpy of homolysis (kcal/mol)
C-C	[CH3] (methyl radical) + NC(=O)C1[CH]CCC1	87.1
C-C	CC1[CH]CCC1 + N[C]=O	84.8
C-N	CC1CCCC1[C]=O + [NH2] (amino radical)	98.4
C-H	[CH2]C1CCCC1C(N)=O + [H] (hydrogen atom)	101.0
C-H	C[C]1CCCC1C(N)=O + [H] (hydrogen atom)	95.4
C-H	CC1[CH]CCC1C(N)=O + [H] (hydrogen atom)	96.9
C-H	CC1C[CH]CC1C(N)=O + [H] (hydrogen atom)	96.4
C-H	CC1CC[CH]C1C(N)=O + [H] (hydrogen atom)	96.6
C-H	CC1CCC[C]1C(N)=O + [H] (hydrogen atom)	90.4
N-H	CC1CCCC1C([NH])=O + [H] (hydrogen atom)	111.9